# Computed tautomeric equilibria (isolated molecules, 298.15 K, from a machine-learned potential, ±0.4 kcal/mol)

tautomer A: tautomer B, ΔH (A to B) (kcal/mol), ΔG (A to B) (kcal/mol), B at equilibrium (%)
C#CC=CC(=O)CCC: C#CC=CC(O)=CCC, 7.1, 7.8, <1
COc1cc(F)[nH]n1: COc1cc(F)n[nH]1, -0.9, -0.9, 82